Conformers of O/N=C\Nc1cocn1, calculated (isolated molecules, atoms numbered as in the SMILES, hydrogens last, from a machine-learned potential, ±0.1 kcal/mol)

conformer: shape, ΔE (kcal/mol)
1: H10-O1-N2-C3 -180°; N2-C3-N4-C5 180°; C3-N4-C5-C6 180°, 0.00
2: H10-O1-N2-C3 -180°; N2-C3-N4-C5 -180°; C3-N4-C5-C6 0°, 0.39
3: H10-O1-N2-C3 -175°; N2-C3-N4-C5 -42°; C3-N4-C5-C6 7°, 5.75